Computed forces (±0.009 eV/Å), one bond to hydrogen stretched or pressed. Atoms in the order of the SMILES, hydrogens last

molecule,bond,relaxed length (Å),length (Å),"force on H, away from its neighbour (eV/Å)",energy above the relaxed shape (eV)
CS(=O)(=O)[C@H](CO)C[SiH3],C5–H13,1.092,1.006,3.630,0.145
C[Si](C)(C)[C@@H]1CC[C@H](N)CC1,C4–H19,1.092,1.200,-2.613,0.158
C=CCCN(C=O)CP(C)C,C2–H14,1.087,1.303,-4.046,0.540
O/C(=C/Cl)COC(F)(F)F,C3–H12,1.078,1.400,-4.886,1.066
NC[C@H](N)C(=O)NC[C@@H]1CO1,C9–H22,1.084,0.954,6.546,0.375
O=C=C(S)CF,C5–H8,1.088,1.001,3.768,0.151
NC(=O)/C=C/C=C/C=C/[SiH3],C9–H18,1.086,0.957,6.420,0.366
O/N=C/CC(F)(F)F,C4–H11,1.088,1.000,3.786,0.151